Calculated isomers of C3H7NS (isolated molecules, 298.15 K, ±0.2 kcal/mol):

isomer,ΔH relative to the lowest isomer listed (kcal/mol)
C/N=C(/C)S,0.0
C/N=C/CS,7.1